Conformers, computed (gas phase, atoms numbered as in the SMILES, hydrogens last, machine-learned potential, ±0.1 kcal/mol)

**COc1ccc(C/C=C\Oc2ccccc2)cc1**

{"conformer": "1", "shape": "C1-O2-C3-C4 179°; C5-C6-C7-C8 -71°; C6-C7-C8-C9 107°; C8-C9-O10-C11 -141°; C9-O10-C11-C12 -159°", "relative_energy_kcal_per_mol": 0.00}
{"conformer": "2", "shape": "C1-O2-C3-C4 179°; C5-C6-C7-C8 -63°; C6-C7-C8-C9 106°; C8-C9-O10-C11 146°; C9-O10-C11-C12 155°", "relative_energy_kcal_per_mol": 0.04}
{"conformer": "3", "shape": "C1-O2-C3-C4 180°; C5-C6-C7-C8 115°; C6-C7-C8-C9 106°; C8-C9-O10-C11 -135°; C9-O10-C11-C12 -160°", "relative_energy_kcal_per_mol": 0.09}
{"conformer": "4", "shape": "C1-O2-C3-C4 180°; C5-C6-C7-C8 -81°; C6-C7-C8-C9 93°; C8-C9-O10-C11 -133°; C9-O10-C11-C12 26°", "relative_energy_kcal_per_mol": 0.26}
{"conformer": "5", "shape": "C1-O2-C3-C4 0°; C5-C6-C7-C8 -75°; C6-C7-C8-C9 130°; C8-C9-O10-C11 -148°; C9-O10-C11-C12 -154°", "relative_energy_kcal_per_mol": 0.35}

**COc1ccc(C/C=C/P(C)C)cc1**

{"conformer": "1", "shape": "C1-O2-C3-C4 -179°; C5-C6-C7-C8 87°; C6-C7-C8-C9 1°; C8-C9-P10-C11 130°", "relative_energy_kcal_per_mol": 0.00}
{"conformer": "2", "shape": "C1-O2-C3-C4 0°; C5-C6-C7-C8 112°; C6-C7-C8-C9 116°; C8-C9-P10-C11 126°", "relative_energy_kcal_per_mol": 0.35}
{"conformer": "3", "shape": "C1-O2-C3-C4 -179°; C5-C6-C7-C8 108°; C6-C7-C8-C9 118°; C8-C9-P10-C11 127°", "relative_energy_kcal_per_mol": 0.51}

**COc1ccc(C/C=C\P(C)C)cc1**

{"conformer": "1", "shape": "C1-O2-C3-C4 -2°; C5-C6-C7-C8 99°; C6-C7-C8-C9 109°; C8-C9-P10-C11 -123°", "relative_energy_kcal_per_mol": 0.00}
{"conformer": "2", "shape": "C1-O2-C3-C4 -1°; C5-C6-C7-C8 -113°; C6-C7-C8-C9 -116°; C8-C9-P10-C11 -125°", "relative_energy_kcal_per_mol": 0.02}
{"conformer": "3", "shape": "C1-O2-C3-C4 0°; C5-C6-C7-C8 124°; C6-C7-C8-C9 116°; C8-C9-P10-C11 -128°", "relative_energy_kcal_per_mol": 0.04}
{"conformer": "4", "shape": "C1-O2-C3-C4 0°; C5-C6-C7-C8 70°; C6-C7-C8-C9 -115°; C8-C9-P10-C11 127°", "relative_energy_kcal_per_mol": 0.10}
{"conformer": "5", "shape": "C1-O2-C3-C4 -2°; C5-C6-C7-C8 88°; C6-C7-C8-C9 100°; C8-C9-P10-C11 -116°", "relative_energy_kcal_per_mol": 0.13}